**Reaction enthalpies from bond strengths (calculated, gas phase, 298.15 K, bond dissociation enthalpies in kJ/mol, machine-learned potential, ±2 kJ/mol)**

C=CCNCBr + ClCl (chlorine) → C=CCNCl + ClCBr: ΔH 30.1 kJ/mol
  broken: N-C in C=CCNCBr 372.1, Cl-Cl in ClCl (chlorine) 242.0
  formed: N-Cl in C=CCNCl 251.2, C-Cl in ClCBr 332.8

C#CCC(C#C)N=O + CCl (chloromethane) → C (methane) + C#CCC(Cl)(C#C)N=O: ΔH -9.5 kJ/mol
  broken: H-C in C#CCC(C#C)N=O 282.7, C-Cl in CCl (chloromethane) 349.7
  formed: H-C in C (methane) 438.0, C-Cl in C#CCC(Cl)(C#C)N=O 203.9